# Computed bonds broken and formed (isolated molecules, 298.15 K, bond dissociation enthalpies in kJ/mol, from a machine-learned potential, ±2 kJ/mol)

CN(C)C(C)(C)CCc1ccccc1 + [H][H] → C + CC(CCc1ccccc1)N(C)C
Broken: C-C in CN(C)C(C)(C)CCc1ccccc1 332.6, H-H in [H][H] 435.4
Formed: C-H in C 438.0, C-H in CC(CCc1ccccc1)N(C)C 384.9
ΔH = 768.0 - 822.9 = -54.9 kJ/mol

N#Cc1cccc(C(F)(F)F)c1 + ClCl → N#Cc1ccc(Cl)c(C(F)(F)F)c1 + Cl
Broken: C-H in N#Cc1cccc(C(F)(F)F)c1 479.6, Cl-Cl in ClCl 242.0
Formed: C-Cl in N#Cc1ccc(Cl)c(C(F)(F)F)c1 397.0, H-Cl in Cl 431.1
ΔH = 721.6 - 828.1 = -106.5 kJ/mol

C=CCC(=O)c1cccc(S)c1 + S → C=CCS + O=Cc1cccc(S)c1
Broken: C-C in C=CCC(=O)c1cccc(S)c1 289.8, S-H in S 380.5
Formed: C-S in C=CCS 252.7, C-H in O=Cc1cccc(S)c1 381.3
ΔH = 670.3 - 634.0 = 36.3 kJ/mol

CCCC=[N+]=[N-] + S → CCCS + C=[N+]=[N-]
Broken: C-C in CCCC=[N+]=[N-] 359.7, S-H in S 380.5
Formed: C-S in CCCS 312.7, C-H in C=[N+]=[N-] 411.5
ΔH = 740.2 - 724.2 = 16.0 kJ/mol